Distorted molecules, calculated positions (pm), displacements from the relaxed shape (pm), forces (nN, ±0.014) and work on the way back, half of force times distance (zJ). Atoms in the order of the SMILES, hydrogens last

# CC(C)C(=O)CCC(=O)C(C)(C)C

33
positions, displacements, forces, work
C 50.1 -327.0 25.2 -2.2 -2.2 -6.1 5.267 -1.560 4.975 19
C -81.6 -303.6 -23.3 8.3 -5.7 -4.2 -9.093 -2.015 -3.673 24
C -127.3 -373.4 -166.2 -11.1 -4.3 -15.4 14.956 -0.339 5.544 125
C -104.6 -165.6 -47.5 1.1 -17.7 -14.8 1.325 16.108 -0.185 140
O -75.1 -84.1 -143.8 8.8 5.9 -6.7 -1.592 -7.047 4.035 41
C -148.5 -60.9 93.4 -0.8 11.1 1.9 1.078 -10.954 0.995 60
C -119.0 80.7 77.9 -5.2 5.4 -3.2 12.618 -6.900 14.789 75
C 45.1 99.4 71.9 8.7 3.1 -0.7 -0.465 -5.919 2.210 12
O 122.8 6.1 111.4 10.7 -3.4 0.5 -4.533 5.411 -2.065 34
C 94.3 228.7 13.5 6.3 1.4 -0.4 -8.940 0.919 2.093 28
C 70.9 220.9 -128.7 0.1 2.5 9.6 1.942 -2.496 -11.158 57
C 224.8 248.8 50.2 -10.7 4.8 2.3 14.097 -0.318 -1.879 78
C 9.9 348.8 69.5 1.8 2.8 1.5 2.243 -0.455 0.387 -2
H 126.3 -284.8 -43.1 1.8 7.6 0.5 -0.368 -1.115 0.336 4
H 60.5 -441.0 46.8 -5.4 -9.6 -2.0 0.559 3.282 -0.676 17
H 68.2 -266.3 126.7 -5.5 4.8 3.2 -0.637 -2.361 -3.362 9
H -162.8 -328.2 50.0 -2.1 3.8 -7.0 1.409 -0.312 -0.324 1
H -40.0 -328.5 -225.4 8.3 3.9 2.0 -3.253 -1.098 -0.453 16
H -220.7 -361.1 -189.1 -2.6 -8.6 -3.6 -8.068 1.675 -2.524 -8
H -97.6 -476.0 -145.7 3.2 0.4 -6.5 -0.767 -0.557 -0.819 -1
H -255.3 -91.6 110.7 0.2 -5.4 8.0 1.270 1.208 -0.043 3
H -85.8 -118.7 182.0 14.7 -1.3 3.5 -2.463 2.819 -3.233 26
H -157.8 109.8 3.0 4.4 -10.2 8.5 -8.068 7.497 -15.521 122
H -149.8 124.2 170.7 -0.2 -4.9 1.5 -0.493 1.510 0.379 3
H 115.4 309.5 -188.5 6.3 -0.3 -4.6 -1.266 -1.508 2.013 8
H 134.3 132.6 -177.9 8.2 -1.1 0.8 -1.567 2.453 2.008 7
H -28.6 196.3 -183.7 5.0 -10.4 -16.7 1.822 1.118 3.098 27
H 297.1 162.3 8.0 3.3 2.0 -2.2 -2.700 2.442 1.540 4
H 248.5 250.4 156.3 -2.0 1.0 0.7 -0.549 0.323 0.083 -1
H 275.3 337.6 -1.9 2.3 1.5 -4.9 -1.607 -1.252 1.511 6
H 46.5 442.2 28.4 -1.1 3.9 3.0 0.943 0.089 -0.077 0
H 22.3 352.4 177.7 6.1 -0.7 1.2 -0.592 0.155 0.036 2
H -90.0 349.2 37.5 7.4 9.3 -4.0 -2.509 -0.801 -0.046 13

Sum of the work: 952 zJ. Energy above the relaxed shape: 948 zJ

# C#C[C@H](O)CC(=O)COC(F)(F)F

20
positions, displacements, forces, work
C -39.0 58.8 -362.2 0.0 0.0 0.0 0.002 0.027 0.048 0
C -36.2 113.4 -254.8 0.0 0.0 0.0 0.015 -0.006 0.028 0
C -33.2 177.4 -122.1 0.0 0.0 0.0 0.038 0.022 -0.047 0
O 80.5 258.9 -104.0 0.0 0.0 0.0 -0.089 0.010 0.012 0
C -46.7 72.6 -11.6 0.0 0.0 0.0 -0.018 -0.027 -0.003 0
C 69.7 -22.9 -7.7 0.0 0.0 0.0 -0.005 0.129 -0.034 0
O 176.5 -0.3 -60.2 0.0 0.0 0.0 -0.041 -0.081 0.050 0
C 52.3 -157.2 61.5 0.0 0.0 0.0 0.361 0.062 -0.094 0
O -63.8 -164.3 144.6 0.0 0.0 0.0 -1.266 0.110 1.696 0
C -42.4 -137.3 274.1 0.0 0.0 0.0 -3.334 0.082 1.901 0
F 16.4 -18.1 291.8 0.0 0.0 0.0 -1.440 -1.017 0.412 0
F -181.7 -136.4 348.7 -23.2 0.2 12.5 7.472 -0.044 -4.035 112
F 36.7 -227.6 332.5 0.0 0.0 0.0 -1.678 0.789 0.060 0
H -40.6 12.6 -457.7 0.0 0.0 0.0 -0.003 -0.022 -0.040 0
H -118.7 244.5 -115.3 0.0 0.0 0.0 -0.017 0.002 0.009 0
H 156.6 200.1 -109.1 0.0 0.0 0.0 0.064 -0.022 -0.012 0
H -51.2 123.2 85.2 0.0 0.0 0.0 -0.010 -0.005 0.004 0
H -139.5 16.3 -22.4 0.0 0.0 0.0 0.008 0.011 0.007 0
H 38.5 -232.4 -15.9 0.0 0.0 0.0 -0.065 -0.017 0.037 0
H 142.7 -180.9 117.1 0.0 0.0 0.0 0.005 -0.007 0.005 0

Sum of the work: 112 zJ. Energy above the relaxed shape: 146 zJ

# COc1ccc(CC(=O)O/N=C/CCO)cc1

32
positions, displacements, forces, work
C 397.2 -66.3 -221.0 5.6 1.1 -6.6 -6.390 -1.781 7.525 44
O 343.1 61.6 -182.3 0.0 0.0 0.0 0.853 0.099 -0.971 0
C 251.2 69.5 -82.6 0.0 0.0 0.0 0.326 -0.574 -0.252 0
C 206.0 -39.2 -8.5 0.0 0.0 0.0 -0.014 0.045 -0.011 0
C 110.3 -18.8 91.0 0.0 0.0 0.0 -0.013 -0.071 0.025 0
C 58.8 107.1 117.7 0.0 0.0 0.0 0.016 -0.002 -0.004 0
C -44.7 127.2 225.8 0.0 0.0 0.0 -0.016 0.037 -0.031 0
C -158.8 213.2 177.5 0.0 0.0 0.0 0.016 -0.083 -0.010 0
O -173.1 328.8 205.3 0.0 0.0 0.0 -0.007 0.063 0.017 0
O -251.8 157.9 93.5 0.0 0.0 0.0 -0.004 0.005 0.000 0
N -229.7 21.5 62.8 0.0 0.0 0.0 -0.001 -0.002 0.014 0
C -324.4 -19.9 -11.5 0.0 0.0 0.0 0.007 0.038 -0.013 0
C -326.5 -161.4 -58.8 0.0 0.0 0.0 -0.024 -0.031 0.024 0
C -202.1 -241.4 -24.2 0.0 0.0 0.0 -0.009 -0.050 0.025 0
O -87.7 -196.2 -93.6 0.0 0.0 0.0 0.011 0.005 -0.010 0
C 106.2 215.4 42.8 0.0 0.0 0.0 -0.034 -0.005 0.039 0
C 201.1 197.2 -56.0 0.0 0.0 0.0 0.070 0.033 -0.084 0
H 310.5 -132.9 -246.5 0.0 0.0 0.0 1.417 0.723 -0.301 0
H 461.7 -53.5 -296.1 0.0 0.0 0.0 3.726 1.035 -4.399 0
H 443.3 -112.5 -129.5 0.0 0.0 0.0 0.018 0.520 -1.534 0
H 241.9 -139.0 -27.5 0.0 0.0 0.0 0.036 -0.045 -0.029 0
H 75.0 -104.2 147.6 0.0 0.0 0.0 0.006 0.026 -0.012 0
H -81.8 30.9 259.6 0.0 0.0 0.0 -0.002 -0.024 0.008 0
H -2.2 180.9 310.4 0.0 0.0 0.0 0.007 0.005 0.007 0
H -404.1 48.0 -40.8 0.0 0.0 0.0 -0.004 0.003 0.008 0
H -414.9 -210.0 -16.2 0.0 0.0 0.0 0.023 0.010 -0.014 0
H -340.3 -161.2 -167.1 0.0 0.0 0.0 0.008 -0.003 -0.008 0
H -217.1 -344.8 -54.5 0.0 0.0 0.0 0.004 0.030 0.008 0
H -185.5 -240.1 84.0 0.0 0.0 0.0 -0.013 0.002 -0.031 0
H -61.2 -111.9 -55.5 0.0 0.0 0.0 0.005 0.005 0.005 0
H 67.6 314.7 62.0 0.0 0.0 0.0 0.001 0.006 -0.004 0
H 237.7 280.3 -114.5 0.0 0.0 0.0 -0.012 -0.018 0.012 0

Sum of the work: 44 zJ. Energy above the relaxed shape: 41 zJ

# CC#C/N=C/C=C/Cl

14
positions, displacements, forces, work
C 58.2 61.2 354.1 -2.0 0.4 -6.0 2.666 -2.182 3.830 15
C 39.6 9.6 221.4 -1.5 0.8 -3.8 0.830 4.215 10.184 18
C 26.0 -31.7 115.6 0.1 2.4 2.4 -0.844 -6.924 -14.802 26
N 19.4 -95.9 -17.8 8.3 -2.8 -11.0 2.128 -1.761 12.494 57
C -17.0 -16.7 -101.4 1.1 2.9 6.9 -2.528 2.358 -11.948 39
C -32.3 -79.0 -241.1 2.4 0.5 -2.3 -1.817 4.271 -0.999 0
C -68.4 -0.8 -351.6 -3.3 3.0 -6.9 2.803 -2.839 8.868 39
Cl -79.4 -59.8 -500.4 6.8 8.2 1.7 -0.748 -1.753 -5.159 14
H 4.7 148.2 382.8 2.5 -3.4 6.9 -0.928 1.447 -0.545 6
H 167.3 81.4 374.4 2.2 -3.2 -2.7 -1.653 -0.132 -0.604 1
H 31.5 -13.6 435.7 1.7 -0.9 1.2 0.339 0.943 -1.963 1
H -36.0 89.7 -99.1 -5.1 1.3 0.0 -0.099 0.431 1.069 -1
H -26.4 -186.2 -245.4 -4.5 0.3 2.1 0.327 -0.329 -0.215 1
H -72.2 102.6 -336.3 6.4 -0.6 2.3 -0.477 2.251 -0.207 2

Sum of the work: 220 zJ. Energy above the relaxed shape: 225 zJ